Bond strengths, computed (isolated molecules, 298.15 K, machine-learned potential, ±2 kJ/mol)

O=C1CCC(F)CC1Cl

bond: radicals formed, bond dissociation enthalpy (kJ/mol)
- C-F: O=C1CC[CH]CC1Cl + fluorine atom ([F]), 477.0
- C-H: O=C1C[CH]C(F)CC1Cl + hydrogen atom ([H]), 418.6
- C-H: O=C1CC[C](F)CC1Cl + hydrogen atom ([H]), 414.6
- C-H: O=C1CCC(F)[CH]C1Cl + hydrogen atom ([H]), 414.3
- C-H: O=C1[CH]CC(F)CC1Cl + hydrogen atom ([H]), 386.0
- C-H: O=C1CCC(F)C[C]1Cl + hydrogen atom ([H]), 365.5
- C-Cl: O=C1[CH]CC(F)CC1 + chlorine atom ([Cl]), 309.8

O=C1CCC(F)CC1c1ccccc1

- C-F: O=C1CC[CH]CC1c1ccccc1 + fluorine atom ([F]), 481.6
- C-H: O=C1CCC(F)CC1c1cc[c]cc1 + hydrogen atom ([H]), 472.2
- C-H: O=C1CCC(F)CC1c1c[c]ccc1 + hydrogen atom ([H]), 471.2
- C-H: O=C1CCC(F)CC1c1[c]cccc1 + hydrogen atom ([H]), 470.9
- C-H: O=C1CCC(F)[CH]C1c1ccccc1 + hydrogen atom ([H]), 417.6
- C-H: O=C1C[CH]C(F)CC1c1ccccc1 + hydrogen atom ([H]), 417.4
- C-H: O=C1CC[C](F)CC1c1ccccc1 + hydrogen atom ([H]), 417.1
- C-C: O=C1[CH]CC(F)CC1 + phenyl radical ([c]1ccccc1), 390.8
- C-H: O=C1[CH]CC(F)CC1c1ccccc1 + hydrogen atom ([H]), 387.0
- C-H: O=C1CCC(F)C[C]1c1ccccc1 + hydrogen atom ([H]), 353.4